Relaxed molecules, calculated positions (Å). Atoms in the order of the SMILES, hydrogens last

**CS(=O)(=O)[C@@H](O)[C@@H](O)CC(F)F**

Positions:
C1 -2.07 -1.40 -1.66
S2 -0.52 -1.09 -0.88
O3 -0.22 -2.20 0.00
O4 0.44 -0.71 -1.88
C5 -0.84 0.36 0.17
O6 -2.08 0.22 0.79
C7 0.27 0.50 1.23
O8 0.06 -0.48 2.23
C9 1.71 0.49 0.73
C10 2.00 1.56 -0.29
F11 1.56 2.77 0.17
F12 3.34 1.67 -0.47
H13 -2.35 -0.53 -2.24
H14 -2.81 -1.63 -0.90
H15 -1.89 -2.25 -2.31
H16 -0.86 1.21 -0.50
H17 -1.90 -0.22 1.63
H18 0.07 1.46 1.72
H19 0.21 -1.34 1.82
H20 2.35 0.67 1.59
H21 1.97 -0.47 0.30
H22 1.54 1.39 -1.26

Bonds of each atom but hydrogen, with their lengths:
C1: S2 1.76, H13 1.08, H14 1.09, H15 1.09
S2: C1 1.76, O3 1.45, O4 1.44, C5 1.82
O3: S2 1.45
O4: S2 1.44
C5: S2 1.82, O6 1.39, C7 1.54, H16 1.08
O6: C5 1.39, H17 0.97
C7: C5 1.54, O8 1.42, C9 1.52, H18 1.10
O8: C7 1.42, H19 0.96
C9: C7 1.52, C10 1.51, H20 1.09, H21 1.08
C10: C9 1.51, F11 1.37, F12 1.36, H22 1.09
F11: C10 1.37
F12: C10 1.36

Angles: C1–S2–O3 108°, C1–S2–O4 109°, C1–S2–C5 104°, O3–S2–O4 119°, O3–S2–C5 107°, O4–S2–C5 108°, S2–C5–O6 109°, S2–C5–C7 110°, O6–C5–C7 110°, C5–C7–O8 108°, C5–C7–C9 117°, O8–C7–C9 112°, C7–C9–C10 114°, C9–C10–F11 110°, C9–C10–F12 110°, F11–C10–F12 107°

C5 [C@@H]: H16, O6, C7 clockwise seen from S2
C7 [C@@H]: H18, O8, C9 clockwise seen from C5

**CC(=O)O[C@@H]1C=CCC[C@H]1S**

Positions:
C1 0.38 3.67 0.28
C2 0.05 2.42 -0.48
O3 -0.45 2.39 -1.58
O4 0.36 1.32 0.23
C5 0.06 0.06 -0.40
C6 -1.40 -0.26 -0.26
C7 -1.85 -1.46 0.09
C8 -0.95 -2.63 0.35
C9 0.48 -2.37 -0.13
C10 0.93 -0.98 0.29
S11 2.69 -0.79 -0.11
H12 0.29 4.53 -0.37
H13 1.38 3.60 0.70
H14 -0.31 3.77 1.12
H15 0.34 0.14 -1.45
H16 -2.08 0.55 -0.46
H17 -2.91 -1.62 0.19
H18 -0.95 -2.86 1.42
H19 -1.35 -3.52 -0.15
H20 0.52 -2.44 -1.22
H21 1.16 -3.12 0.27
H22 0.80 -0.87 1.37
H23 2.80 0.47 0.33

Bonds of each atom but hydrogen, with their lengths:
C1: C2 1.50, H12 1.08, H13 1.09, H14 1.09
C2: C1 1.50, O3 1.21, O4 1.35
O3: C2 1.21
O4: C2 1.35, C5 1.44
C5: O4 1.44, C6 1.50, C10 1.52, H15 1.09
C6: C5 1.50, C7 1.33, H16 1.08
C7: C6 1.33, C8 1.50, H17 1.08
C8: C7 1.50, C9 1.53, H18 1.09, H19 1.10
C9: C8 1.53, C10 1.52, H20 1.09, H21 1.09
C10: C5 1.52, C9 1.52, S11 1.81, H22 1.09
S11: C10 1.81, H23 1.34

Angles: C1–C2–O3 125°, C1–C2–O4 111°, O3–C2–O4 124°, C2–O4–C5 116°, O4–C5–C6 110°, O4–C5–C10 106°, C6–C5–C10 112°, C5–C6–C7 123°, C6–C7–C8 123°, C7–C8–C9 112°, C8–C9–C10 110°, C5–C10–C9 109°, C5–C10–S11 113°, C9–C10–S11 109°

**C=C/C=C/C=C/B(O)O**

Positions:
C1 0.50 2.61 3.34
C2 0.82 1.51 2.64
C3 0.19 1.15 1.39
C4 0.49 0.04 0.69
C5 -0.14 -0.32 -0.55
C6 0.14 -1.44 -1.26
B7 -0.58 -1.79 -2.59
O8 -1.51 -0.91 -3.08
O9 -0.24 -2.96 -3.20
H10 0.99 2.85 4.27
H11 -0.27 3.29 2.99
H12 1.59 0.85 3.01
H13 -0.58 1.82 1.01
H14 1.25 -0.64 1.07
H15 -0.90 0.36 -0.93
H16 0.89 -2.11 -0.87
H17 -1.93 -1.18 -3.90
H18 -0.71 -3.14 -4.02

Bonds of each atom but hydrogen, with their lengths:
C1: C2 1.34, H10 1.08, H11 1.09
C2: C1 1.34, C3 1.45, H12 1.08
C3: C2 1.45, C4 1.35, H13 1.09
C4: C3 1.35, C5 1.44, H14 1.09
C5: C4 1.44, C6 1.36, H15 1.09
C6: C5 1.36, B7 1.55, H16 1.08
B7: C6 1.55, O8 1.37, O9 1.36
O8: B7 1.37, H17 0.96
O9: B7 1.36, H18 0.96

Angles: C1–C2–C3 123°, C2–C3–C4 124°, C3–C4–C5 124°, C4–C5–C6 125°, C5–C6–B7 123°, C6–B7–O8 118°, C6–B7–O9 117°, O8–B7–O9 124°

C3=C4 E: C2 and C5 on opposite sides
C5=C6 E: C4 and B7 on opposite sides

**C=C[C@@H](N)C[C@@H](C=C)c1ccncc1**

Positions:
C1 -2.94 -0.45 -2.26
C2 -1.62 -0.55 -2.42
C3 -0.66 -0.82 -1.29
N4 0.09 -2.07 -1.46
C5 0.32 0.34 -1.15
C6 1.29 0.17 0.03
C7 2.31 1.28 0.13
C8 2.39 2.35 -0.65
C9 0.53 0.04 1.33
C10 -0.08 1.14 1.92
C11 -0.81 0.96 3.10
N12 -0.96 -0.22 3.71
C13 -0.36 -1.27 3.13
C14 0.38 -1.19 1.96
H15 -3.39 -0.54 -1.28
H16 -3.60 -0.27 -3.10
H17 -1.18 -0.46 -3.41
H18 -1.23 -0.91 -0.37
H19 0.63 -2.03 -2.32
H20 -0.56 -2.84 -1.57
H21 -0.25 1.26 -1.03
H22 0.90 0.44 -2.07
H23 1.83 -0.77 -0.12
H24 3.03 1.16 0.93
H25 1.70 2.53 -1.47
H26 3.17 3.09 -0.50
H27 0.01 2.13 1.49
H28 -1.29 1.80 3.57
H29 -0.49 -2.22 3.64
H30 0.83 -2.08 1.53

Bonds of each atom but hydrogen, with their lengths:
C1: C2 1.33, H15 1.08, H16 1.08
C2: C1 1.33, C3 1.51, H17 1.09
C3: C2 1.51, N4 1.47, C5 1.52, H18 1.09
N4: C3 1.47, H19 1.02, H20 1.01
C5: C3 1.52, C6 1.54, H21 1.09, H22 1.09
C6: C5 1.54, C7 1.51, C9 1.51, H23 1.09
C7: C6 1.51, C8 1.33, H24 1.08
C8: C7 1.33, H25 1.09, H26 1.09
C9: C6 1.51, C10 1.39, C14 1.39
C10: C9 1.39, C11 1.40, H27 1.08
C11: C10 1.40, N12 1.34, H28 1.08
N12: C11 1.34, C13 1.34
C13: N12 1.34, C14 1.39, H29 1.09
C14: C9 1.39, C13 1.39, H30 1.09

Angles: C1–C2–C3 124°, C2–C3–N4 113°, C2–C3–C5 110°, N4–C3–C5 109°, C3–C5–C6 113°, C5–C6–C7 113°, C5–C6–C9 111°, C7–C6–C9 110°, C6–C7–C8 126°, C6–C9–C10 121°, C6–C9–C14 121°, C10–C9–C14 117°, C9–C10–C11 119°, C10–C11–N12 124°, C11–N12–C13 116°, N12–C13–C14 124°, C9–C14–C13 119°

C3 [C@@H]: H18, N4, C5 clockwise seen from C2
C6 [C@@H]: H23, C7, C9 clockwise seen from C5

**CSN(CC(=O)O)C(=O)O**

Positions:
C1 -2.14 0.88 0.55
S2 -1.88 -0.51 -0.56
N3 -0.24 -0.86 -0.34
C4 0.75 -0.31 -1.22
C5 1.39 0.95 -0.67
O6 1.01 1.56 0.30
O7 2.44 1.32 -1.42
C8 0.25 -1.51 0.77
O9 1.43 -1.71 0.95
O10 -0.71 -1.91 1.62
H11 -3.20 1.14 0.44
H12 -1.52 1.72 0.29
H13 -1.96 0.57 1.58
H14 0.28 -0.07 -2.17
H15 1.54 -1.03 -1.40
H16 2.79 2.13 -1.03
H17 -0.24 -2.35 2.33

Bonds of each atom but hydrogen, with their lengths:
C1: S2 1.80, H11 1.10, H12 1.08, H13 1.09
S2: C1 1.80, N3 1.69
N3: S2 1.69, C4 1.43, C8 1.38
C4: N3 1.43, C5 1.52, H14 1.09, H15 1.08
C5: C4 1.52, O6 1.21, O7 1.34
O6: C5 1.21
O7: C5 1.34, H16 0.96
C8: N3 1.38, O9 1.21, O10 1.34
O9: C8 1.21
O10: C8 1.34, H17 0.96

Angles: C1–S2–N3 103°, S2–N3–C4 121°, S2–N3–C8 123°, C4–N3–C8 115°, N3–C4–C5 113°, C4–C5–O6 125°, C4–C5–O7 111°, O6–C5–O7 124°, N3–C8–O9 123°, N3–C8–O10 113°, O9–C8–O10 124°

**O/N=C(/CCF)c1ccccc1**

Positions:
O1 0.83 2.11 1.81
N2 -0.49 1.65 1.79
C3 -0.64 0.63 1.02
C4 -2.03 0.07 0.96
C5 -2.59 0.09 -0.44
F6 -2.66 1.40 -0.90
C7 0.42 0.01 0.20
C8 0.67 -1.36 0.31
C9 1.65 -1.96 -0.48
C10 2.37 -1.20 -1.39
C11 2.11 0.16 -1.51
C12 1.15 0.76 -0.72
H13 0.77 2.84 2.43
H14 -2.67 0.64 1.63
H15 -2.03 -0.97 1.30
H16 -3.60 -0.32 -0.47
H17 -1.96 -0.47 -1.14
H18 0.12 -1.96 1.02
H19 1.85 -3.02 -0.38
H20 3.13 -1.67 -2.01
H21 2.67 0.75 -2.23
H22 0.95 1.82 -0.81

Bonds of each atom but hydrogen, with their lengths:
O1: N2 1.40, H13 0.96
N2: O1 1.40, C3 1.29
C3: N2 1.29, C4 1.50, C7 1.48
C4: C3 1.50, C5 1.51, H14 1.09, H15 1.09
C5: C4 1.51, F6 1.39, H16 1.09, H17 1.10
F6: C5 1.39
C7: C3 1.48, C8 1.40, C12 1.39
C8: C7 1.40, C9 1.39, H18 1.08
C9: C8 1.39, C10 1.39, H19 1.08
C10: C9 1.39, C11 1.39, H20 1.09
C11: C10 1.39, C12 1.38, H21 1.09
C12: C7 1.39, C11 1.38, H22 1.08

Angles: O1–N2–C3 112°, N2–C3–C4 115°, N2–C3–C7 126°, C4–C3–C7 119°, C3–C4–C5 112°, C4–C5–F6 110°, C3–C7–C8 120°, C3–C7–C12 121°, C8–C7–C12 119°, C7–C8–C9 120°, C8–C9–C10 120°, C9–C10–C11 120°, C10–C11–C12 120°, C7–C12–C11 121°

N2=C3 Z: O1 and C7 on the same side

**C=C[C@@H](N=C=O)NC(C)=O**

Positions:
C1 1.20 0.45 -2.81
C2 1.43 0.09 -1.55
C3 0.62 0.55 -0.38
N4 -0.43 1.46 -0.80
C5 -1.09 2.23 -0.13
O6 -1.80 3.01 0.37
N7 0.09 -0.61 0.30
C8 -0.42 -0.47 1.57
C9 -1.08 -1.68 2.16
O10 -0.32 0.58 2.17
H11 1.83 0.08 -3.61
H12 0.39 1.11 -3.06
H13 2.25 -0.57 -1.30
H14 1.25 1.06 0.34
H15 -0.20 -1.39 -0.26
H16 -2.12 -1.45 2.37
H17 -0.59 -1.91 3.10
H18 -1.02 -2.55 1.51

Bonds of each atom but hydrogen, with their lengths:
C1: C2 1.33, H11 1.08, H12 1.07
C2: C1 1.33, C3 1.50, H13 1.08
C3: C2 1.50, N4 1.45, N7 1.45, H14 1.08
N4: C3 1.45, C5 1.22
C5: N4 1.22, O6 1.17
O6: C5 1.17
N7: C3 1.45, C8 1.38, H15 1.00
C8: N7 1.38, C9 1.50, O10 1.21
C9: C8 1.50, H16 1.09, H17 1.08, H18 1.09
O10: C8 1.21

Angles: C1–C2–C3 124°, C2–C3–N4 111°, C2–C3–N7 109°, N4–C3–N7 112°, C3–N4–C5 129°, N4–C5–O6 172°, C3–N7–C8 119°, N7–C8–C9 116°, N7–C8–O10 121°, C9–C8–O10 123°

C3 [C@@H]: H14, N4, N7 clockwise seen from C2

**COCC(=O)/N=C/c1ccccc1**

Positions:
C1 -0.56 -2.64 4.09
O2 -1.42 -1.60 3.66
C3 -1.36 -1.39 2.28
C4 -0.12 -0.67 1.82
O5 0.81 -0.37 2.53
N6 -0.15 -0.43 0.42
C7 0.36 0.68 0.04
C8 0.45 1.07 -1.36
C9 -0.03 0.24 -2.38
C10 0.09 0.64 -3.70
C11 0.67 1.86 -4.02
C12 1.15 2.69 -3.01
C13 1.04 2.30 -1.69
H14 0.49 -2.38 3.91
H15 -0.80 -3.57 3.58
H16 -0.72 -2.76 5.16
H17 -1.43 -2.32 1.72
H18 -2.22 -0.78 2.00
H19 0.75 1.39 0.78
H20 -0.48 -0.70 -2.11
H21 -0.29 0.00 -4.49
H22 0.76 2.16 -5.06
H23 1.61 3.64 -3.26
H24 1.41 2.94 -0.89

Bonds of each atom but hydrogen, with their lengths:
C1: O2 1.42, H14 1.10, H15 1.09, H16 1.09
O2: C1 1.42, C3 1.40
C3: O2 1.40, C4 1.51, H17 1.09, H18 1.09
C4: C3 1.51, O5 1.21, N6 1.42
O5: C4 1.21
N6: C4 1.42, C7 1.28
C7: N6 1.28, C8 1.46, H19 1.10
C8: C7 1.46, C9 1.40, C13 1.40
C9: C8 1.40, C10 1.38, H20 1.08
C10: C9 1.38, C11 1.39, H21 1.09
C11: C10 1.39, C12 1.39, H22 1.09
C12: C11 1.39, C13 1.38, H23 1.08
C13: C8 1.40, C12 1.38, H24 1.09

Angles: C1–O2–C3 113°, O2–C3–C4 114°, C3–C4–O5 125°, C3–C4–N6 111°, O5–C4–N6 124°, C4–N6–C7 116°, N6–C7–C8 123°, C7–C8–C9 121°, C7–C8–C13 119°, C9–C8–C13 119°, C8–C9–C10 120°, C9–C10–C11 121°, C10–C11–C12 120°, C11–C12–C13 120°, C8–C13–C12 120°

N6=C7 E: C4 and C8 on opposite sides